## Geometry, computed (isolated molecules, Å, at the energy minimum)

27
C9H16O2
H 0.148 0.712 -2.039
C -0.196 -1.986 -1.574
H -1.624 -2.422 -0.010
H -0.577 -0.930 2.358
H -1.968 1.435 1.770
H 1.437 -1.263 -2.791
H 1.165 2.286 2.099
H 1.815 0.823 -1.494
H 0.975 3.708 1.042
C 0.131 1.889 0.297
C -0.690 -1.872 -0.138
C 1.094 -1.199 -1.758
H 1.878 -1.637 -1.133
H -0.958 -1.592 -2.252
C -1.317 -0.398 1.758
O -1.391 0.901 2.322
H -0.046 -3.034 -1.837
C -0.890 -0.421 0.296
H -1.683 0.025 -0.314
H 0.045 -2.340 0.527
H -2.270 -0.924 1.867
H 1.154 0.062 0.758
O -0.842 2.439 -0.178
C 0.376 0.407 0.068
C 1.178 2.641 1.069
H 2.168 2.434 0.660
C 0.888 0.259 -1.373

Structure: CC(=O)[C@@H]1CCCC[C@H]1CO

36
C15H20O
H -0.347 -1.722 -2.209
C -0.761 1.208 -2.300
H -0.957 -2.310 2.481
H -0.694 0.894 -4.422
C -0.160 1.258 -3.555
C 0.867 -1.766 1.469
C -0.096 1.675 -1.167
C 0.025 -1.900 2.732
H 2.788 2.667 -2.672
H 0.173 -3.010 -1.136
H 1.857 -1.390 1.739
H -0.719 2.553 0.680
C -0.728 1.574 0.194
C 1.794 2.254 -2.571
H 1.718 2.578 -0.454
C -0.027 0.576 1.127
C -0.152 -0.541 3.398
H 0.982 -0.625 -0.340
H -1.540 -2.909 -1.629
H 1.019 -2.740 1.000
C 0.250 -0.780 0.458
H 0.501 -2.603 3.417
H -1.759 0.802 -2.194
C 1.121 1.778 -3.694
H 0.964 0.982 1.367
H -0.870 1.436 2.903
H 0.829 -0.164 3.707
C 1.189 2.202 -1.322
C -0.955 -1.429 -0.198
H 1.589 1.820 -4.667
H -1.772 1.279 0.087
H -1.818 0.123 2.215
O -2.095 -1.242 0.176
C -0.802 0.449 2.439
C -0.655 -2.339 -1.363
H -0.754 -0.635 4.303

Structure: CC(=O)[C@@H]1CCCC[C@@H]1Cc1ccccc1